# Computed vibrations (gas phase, harmonic)

## c1nnnc2c3c(nnc12)CCCCC3, C10H11N5

Harmonic vibrations (cm^-1): 64, 82, 140, 170, 201, 247, 271, 333, 354, 370, 416, 460, 474, 484, 524, 566, 575, 628, 699, 723, 752, 807, 834, 841, 850, 873, 900, 942, 958, 968, 987, 1009, 1055, 1089, 1118, 1123, 1135, 1165, 1219, 1246, 1253, 1277, 1290, 1300, 1316, 1333, 1367, 1374, 1380, 1395, 1403, 1417, 1465, 1485, 1490, 1491, 1499, 1502, 1574, 1616, 1624, 3017, 3026, 3028, 3034, 3036, 3073, 3082, 3085, 3116, 3125, 3187
Zero-point energy: 5.661 eV
Entropy at 298.15 K (vibrations below 60 cm^-1 counted as 60): 435.8 J/(mol K)
Rotational constants (GHz): 1.309, 0.462, 0.358

## c1nnnc2n[nH]nc12, C3H2N6

Harmonic vibrations (cm^-1): 215, 226, 421, 440, 575, 622, 655, 675, 752, 763, 824, 890, 948, 974, 1002, 1158, 1219, 1242, 1282, 1331, 1407, 1438, 1504, 1576, 1623, 3197, 3636
Zero-point energy: 1.897 eV
Entropy at 298.15 K (vibrations below 60 cm^-1 counted as 60): 321.5 J/(mol K)
Rotational constants (GHz): 4.304, 1.773, 1.256

## c1nnnc2onnc12, C3HN5O

Harmonic vibrations (cm^-1): 220, 226, 386, 395, 528, 584, 614, 660, 666, 803, 819, 930, 955, 956, 1001, 1087, 1226, 1308, 1337, 1415, 1474, 1606, 1638, 3219
Zero-point energy: 1.491 eV
Entropy at 298.15 K (vibrations below 60 cm^-1 counted as 60): 323.7 J/(mol K)
Rotational constants (GHz): 4.328, 1.769, 1.256